Vibrations, computed (isolated molecules, harmonic)

COc1ccc([C@H](O)[C@]2([C@H](OC)C(C)=O)[C@@H](C)[C@H]2NO)cc1, C16H23NO5:

Vibrational wavenumbers, cm⁻¹: 25, 38, 51, 60, 80, 96, 106, 110, 128, 139, 149, 164, 168, 177, 180, 191, 210, 232, 243, 258, 270, 271, 305, 317, 323, 355, 383, 425, 428, 451, 456, 484, 491, 543, 564, 572, 585, 601, 634, 638, 662, 728, 766, 807, 826, 830, 855, 871, 892, 912, 917, 955, 958, 988, 990, 1016, 1029, 1033, 1038, 1051, 1069, 1082, 1112, 1122, 1127, 1139, 1148, 1181, 1183, 1192, 1196, 1209, 1212, 1219, 1230, 1249, 1264, 1284, 1289, 1318, 1334, 1335, 1357, 1377, 1388, 1393, 1400, 1412, 1427, 1454, 1467, 1475, 1478, 1480, 1488, 1496, 1505, 1507, 1518, 1520, 1525, 1549, 1554, 1629, 1663, 1777, 3014, 3022, 3025, 3038, 3045, 3049, 3090, 3106, 3108, 3130, 3136, 3141, 3147, 3156, 3159, 3164, 3172, 3190, 3206, 3220, 3511, 3684, 3828
Zero-point energy: 991 kJ/mol
Entropy at 298.15 K (vibrations below 60 cm^-1 counted as 60): 664.1 J/(mol K)
Rotational constants (GHz): 0.486, 0.167, 0.156

COc1ccc(/C(S)=N\O)c(S(=O)(=O)N[C@H]2CCCCS2)c1, C13H18N2O4S3:

Vibrational wavenumbers, cm⁻¹: 15, 25, 35, 46, 58, 77, 105, 114, 136, 142, 166, 180, 192, 211, 216, 254, 267, 276, 278, 298, 318, 324, 342, 373, 388, 402, 411, 414, 436, 460, 474, 480, 511, 541, 551, 587, 623, 643, 664, 682, 691, 701, 725, 738, 828, 843, 853, 881, 888, 902, 904, 929, 946, 966, 977, 985, 1015, 1046, 1080, 1088, 1090, 1106, 1134, 1150, 1157, 1183, 1199, 1205, 1217, 1250, 1257, 1268, 1272, 1292, 1309, 1322, 1338, 1342, 1357, 1378, 1392, 1395, 1401, 1433, 1471, 1480, 1481, 1488, 1495, 1501, 1507, 1518, 1535, 1610, 1651, 1665, 2697, 3021, 3027, 3030, 3032, 3035, 3077, 3079, 3084, 3092, 3099, 3105, 3164, 3191, 3212, 3239, 3474, 3828
Zero-point energy: 814 kJ/mol
Entropy at 298.15 K (vibrations below 60 cm^-1 counted as 60): 649.8 J/(mol K)
Rotational constants (GHz): 0.297, 0.187, 0.146

COc1ccc(C)c(C(C)=O)n1, C9H11NO2:

Vibrational wavenumbers, cm⁻¹: 29, 80, 141, 154, 157, 159, 208, 216, 266, 326, 340, 391, 428, 441, 490, 525, 572, 627, 675, 700, 766, 781, 846, 932, 967, 986, 1023, 1041, 1065, 1073, 1100, 1154, 1185, 1210, 1245, 1259, 1307, 1372, 1395, 1418, 1426, 1464, 1469, 1475, 1485, 1494, 1495, 1510, 1521, 1611, 1648, 1746, 3050, 3052, 3058, 3128, 3129, 3131, 3132, 3168, 3168, 3183, 3220
Zero-point energy: 489 kJ/mol
Entropy at 298.15 K (vibrations below 60 cm^-1 counted as 60): 444.9 J/(mol K)
Rotational constants (GHz): 1.389, 0.786, 0.507

COc1ccc(C)c(C(N)=O)c1, C9H11NO2:

Vibrational wavenumbers, cm⁻¹: 58, 78, 118, 157, 168, 173, 255, 257, 319, 327, 343, 382, 403, 432, 482, 530, 577, 597, 652, 712, 726, 755, 796, 825, 907, 920, 954, 1024, 1065, 1077, 1098, 1117, 1175, 1183, 1214, 1230, 1270, 1311, 1332, 1375, 1425, 1450, 1481, 1488, 1496, 1506, 1518, 1540, 1620, 1626, 1663, 1756, 3022, 3050, 3090, 3125, 3131, 3160, 3177, 3196, 3220, 3601, 3738
Zero-point energy: 493 kJ/mol
Entropy at 298.15 K (vibrations below 60 cm^-1 counted as 60): 443.5 J/(mol K)
Rotational constants (GHz): 1.705, 0.618, 0.469

COc1ccc(C)c(CO[C@]23CCCC[C@H]2C[C@H]([N+](=O)[O-])OC3)c1, C18H25NO5:

Vibrational wavenumbers, cm⁻¹: 6, 22, 34, 48, 70, 79, 99, 124, 135, 139, 161, 170, 181, 194, 223, 250, 261, 280, 301, 322, 341, 349, 355, 380, 399, 435, 439, 452, 463, 469, 489, 510, 542, 573, 578, 584, 621, 639, 655, 715, 721, 728, 802, 806, 824, 831, 855, 860, 879, 880, 910, 921, 953, 960, 968, 984, 1002, 1013, 1016, 1032, 1035, 1056, 1064, 1070, 1080, 1107, 1112, 1142, 1151, 1168, 1182, 1182, 1188, 1204, 1217, 1219, 1240, 1248, 1257, 1285, 1289, 1294, 1307, 1312, 1321, 1332, 1338, 1340, 1364, 1371, 1375, 1388, 1391, 1398, 1403, 1410, 1415, 1422, 1426, 1454, 1482, 1483, 1487, 1494, 1496, 1502, 1503, 1505, 1510, 1514, 1518, 1520, 1544, 1617, 1634, 1663, 2989, 3017, 3020, 3022, 3025, 3028, 3035, 3041, 3046, 3064, 3074, 3079, 3080, 3080, 3087, 3088, 3093, 3116, 3123, 3128, 3129, 3156, 3174, 3207, 3239
Zero-point energy: 1096 kJ/mol
Entropy at 298.15 K (vibrations below 60 cm^-1 counted as 60): 646.9 J/(mol K)
Rotational constants (GHz): 0.352, 0.137, 0.126

COc1ccc(C)c(CO[C@]23CCCC[C@@H]2C[C@H]([N+](=O)[O-])OC3)c1, C18H25NO5:

Vibrational wavenumbers, cm⁻¹: 14, 34, 37, 50, 59, 78, 80, 129, 134, 140, 154, 156, 199, 209, 224, 251, 265, 277, 295, 311, 328, 338, 354, 366, 386, 403, 428, 457, 465, 475, 483, 521, 535, 550, 569, 598, 630, 649, 717, 722, 730, 757, 781, 790, 825, 833, 860, 877, 887, 898, 923, 943, 956, 962, 969, 992, 1010, 1014, 1022, 1029, 1057, 1060, 1076, 1079, 1090, 1102, 1117, 1137, 1156, 1160, 1173, 1177, 1184, 1190, 1209, 1220, 1237, 1242, 1263, 1264, 1272, 1291, 1298, 1304, 1323, 1330, 1348, 1356, 1365, 1374, 1377, 1383, 1387, 1393, 1404, 1410, 1412, 1417, 1424, 1454, 1480, 1483, 1484, 1488, 1494, 1496, 1503, 1504, 1507, 1513, 1517, 1527, 1552, 1621, 1636, 1663, 2993, 3006, 3015, 3019, 3025, 3029, 3033, 3038, 3044, 3048, 3061, 3067, 3077, 3079, 3087, 3093, 3095, 3103, 3120, 3122, 3122, 3159, 3173, 3193, 3204
Zero-point energy: 1095 kJ/mol
Entropy at 298.15 K (vibrations below 60 cm^-1 counted as 60): 649.3 J/(mol K)
Rotational constants (GHz): 0.277, 0.215, 0.139